Calculated positions (bohr) and forces (hartree/bohr, ±0.00018), one bond to hydrogen stretched or pressed. Atoms in the order of the SMILES, hydrogens last

| molecule | bond | relaxed length (bohr) | length (bohr) | force on H, away from its neighbour (hartree/bohr) | energy above the relaxed shape (hartree) |
| --- | --- | --- | --- | --- | --- |
| COC(=O)[C@H]1CC[C@H]1c1ccncc1 | C6–H19 | 2.052 | 2.668 | -0.0884 | 0.0369 |

COC(=O)[C@H]1CC[C@H]1c1ccncc1:

C1: at (4.560, -2.991, 2.589); force (-0.0004, -0.0003, 0.0007)
O2: at (3.269, -0.617, 2.757); force (-0.0003, 0.0004, 0.0003)
C3: at (3.060, 0.618, 0.552); force (0.0013, -0.0019, -0.0025)
O4: at (3.984, -0.124, -1.397); force (-0.0011, 0.0000, 0.0021)
C5: at (1.458, 2.942, 0.821); force (0.0041, -0.0002, -0.0013)
C6: at (1.874, 4.862, -1.334); force (0.0649, -0.0033, -0.0327)
C7: at (-0.331, 3.646, -2.804); force (0.0039, -0.0004, -0.0022)
C8: at (-1.254, 2.480, -0.298); force (0.0009, 0.0020, -0.0002)
C9: at (-2.360, -0.124, -0.228); force (0.0002, -0.0005, 0.0004)
C10: at (-2.691, -1.385, 2.065); force (0.0002, 0.0005, -0.0002)
C11: at (-3.710, -3.799, 2.068); force (-0.0003, -0.0001, -0.0001)
N12: at (-4.427, -5.029, -0.020); force (0.0002, 0.0002, -0.0002)
C13: at (-4.116, -3.809, -2.203); force (0.0000, 0.0001, 0.0001)
C14: at (-3.100, -1.392, -2.404); force (0.0000, 0.0000, -0.0005)
H15: at (3.546, -4.253, 1.324); force (0.0001, 0.0000, -0.0001)
H16: at (6.470, -2.718, 1.890); force (0.0003, 0.0000, -0.0002)
H17: at (4.582, -3.740, 4.496); force (0.0000, 0.0001, -0.0004)
H18: at (1.529, 3.617, 2.759); force (0.0005, 0.0006, -0.0002)
H19: at (4.274, 4.817, -2.498); force (-0.0793, 0.0025, 0.0391)
H20: at (1.430, 6.769, -0.705); force (0.0049, 0.0002, -0.0023)
H21: at (0.379, 2.197, -4.077); force (-0.0005, -0.0003, 0.0001)
H22: at (-1.631, 4.881, -3.804); force (0.0003, 0.0008, -0.0002)
H23: at (-2.535, 3.789, 0.651); force (-0.0001, -0.0002, 0.0001)
H24: at (-2.138, -0.508, 3.827); force (0.0001, 0.0000, 0.0000)
H25: at (-3.970, -4.803, 3.831); force (0.0000, 0.0000, 0.0002)
H26: at (-4.703, -4.815, -3.884); force (0.0000, -0.0001, -0.0001)
H27: at (-2.894, -0.527, -4.244); force (0.0001, -0.0002, 0.0002)